## Conformers, computed (isolated molecules, atoms numbered as in the SMILES, hydrogens last, ±0.4 kJ/mol)

### CC#C/C=C\[C@H]1C[C@@H]1[SiH3]

conformer: shape | relative energy (kJ/mol)
1: C4-C5-C6-C7 150° | 0.00
2: C4-C5-C6-C7 147° | 0.00
3: C4-C5-C6-C7 148° | 0.01
4: C4-C5-C6-C7 -35° | 9.55

### CC#C/C=C/[C@H]1C[C@H]1c1ccc(F)cc1

1: C4-C5-C6-C7 148°; C7-C8-C9-C10 -44° | 0.00
2: C4-C5-C6-C7 17°; C7-C8-C9-C10 -32° | 6.33
3: C4-C5-C6-C7 13°; C7-C8-C9-C10 -36° | 6.46
4: C4-C5-C6-C7 -120°; C7-C8-C9-C10 -162° | 10.62